Calculated conformers (gas phase, atoms numbered as in the SMILES, hydrogens last, ±0.1 kcal/mol):

O=C(N[C@H]1CC[C@@H](C(=O)Nc2ccccc2)CO1)c1c[nH]nn1:

| conformer | shape | ΔE (kcal/mol) |
| --- | --- | --- |
| 1 | O1-C2-N3-C4 -10°; C2-N3-C4-C5 71°; C6-C7-C8-O9 61°; C7-C8-N10-C11 180°; C8-N10-C11-C12 -3°; N3 on C4 axial; C8 on C7 equatorial | 0.00 |
| 2 | O1-C2-N3-C4 1°; C2-N3-C4-C5 -48°; C6-C7-C8-O9 -99°; C7-C8-N10-C11 -176°; C8-N10-C11-C12 176°; hydrogen bond N10-H···O1 2.00 Å | 0.19 |
| 3 | O1-C2-N3-C4 -7°; C2-N3-C4-C5 155°; C6-C7-C8-O9 -120°; C7-C8-N10-C11 -179°; C8-N10-C11-C12 178°; N3 on C4 axial; C8 on C7 equatorial | 0.54 |
| 4 | O1-C2-N3-C4 -7°; C2-N3-C4-C5 132°; C6-C7-C8-O9 42°; C7-C8-N10-C11 -177°; C8-N10-C11-C12 3° | 3.89 |
| 5 | O1-C2-N3-C4 -4°; C2-N3-C4-C5 92°; C6-C7-C8-O9 47°; C7-C8-N10-C11 -177°; C8-N10-C11-C12 1° | 3.95 |

O=C(N[C@H]1CC[C@H](C(=O)Oc2nnco2)C1)c1ccccc1:

| conformer | shape | ΔE (kcal/mol) |
| --- | --- | --- |
| 1 | O1-C2-N3-C4 1°; C2-N3-C4-C5 -66°; C6-C7-C8-O9 -107°; C7-C8-O10-C11 -177°; C8-O10-C11-N12 101° | 0.00 |
| 2 | O1-C2-N3-C4 6°; C2-N3-C4-C5 172°; C6-C7-C8-O9 120°; C7-C8-O10-C11 174°; C8-O10-C11-N12 -101° | 0.74 |
| 3 | O1-C2-N3-C4 -6°; C2-N3-C4-C5 77°; C6-C7-C8-O9 -107°; C7-C8-O10-C11 -176°; C8-O10-C11-N12 -105° | 0.83 |
| 4 | O1-C2-N3-C4 -4°; C2-N3-C4-C5 168°; C6-C7-C8-O9 119°; C7-C8-O10-C11 -179°; C8-O10-C11-N12 -104° | 1.22 |

O=C(N[C@H]1CC[C@@H](C(=O)Oc2nnco2)C1)c1ccccc1:

| conformer | shape | ΔE (kcal/mol) |
| --- | --- | --- |
| 1 | O1-C2-N3-C4 -1°; C2-N3-C4-C5 75°; C6-C7-C8-O9 98°; C7-C8-O10-C11 175°; C8-O10-C11-N12 105°; hydrogen bond N3-H···O9 2.17 Å | 0.00 |
| 2 | O1-C2-N3-C4 4°; C2-N3-C4-C5 77°; C6-C7-C8-O9 -94°; C7-C8-O10-C11 -172°; C8-O10-C11-N12 109° | 1.00 |
| 3 | O1-C2-N3-C4 0°; C2-N3-C4-C5 83°; C6-C7-C8-O9 96°; C7-C8-O10-C11 178°; C8-O10-C11-N12 102° | 3.13 |
| 4 | O1-C2-N3-C4 0°; C2-N3-C4-C5 83°; C6-C7-C8-O9 7°; C7-C8-O10-C11 -173°; C8-O10-C11-N12 97° | 3.36 |

O=C(N[C@H]1CC[C@H](CO[C@H]2CSC[C@@H](Br)C2)SC1)c1ccccc1:

| conformer | shape | ΔE (kcal/mol) |
| --- | --- | --- |
| 1 | O1-C2-N3-C4 -3°; C2-N3-C4-C5 163°; C6-C7-C8-O9 64°; C7-C8-O9-C10 -175°; C8-O9-C10-C11 82°; N3 on C4 equatorial; C8 on C7 equatorial; O9 on C10 equatorial; Br15 on C14 equatorial | 0.00 |
| 2 | O1-C2-N3-C4 -1°; C2-N3-C4-C5 79°; C6-C7-C8-O9 174°; C7-C8-O9-C10 165°; C8-O9-C10-C11 154°; N3 on C4 equatorial; C8 on C7 equatorial; O9 on C10 equatorial; Br15 on C14 equatorial | 1.72 |
| 3 | O1-C2-N3-C4 -3°; C2-N3-C4-C5 -61°; C6-C7-C8-O9 174°; C7-C8-O9-C10 164°; C8-O9-C10-C11 71°; N3 on C4 equatorial; C8 on C7 equatorial; O9 on C10 equatorial; Br15 on C14 equatorial | 2.32 |
| 4 | O1-C2-N3-C4 -6°; C2-N3-C4-C5 161°; C6-C7-C8-O9 168°; C7-C8-O9-C10 158°; C8-O9-C10-C11 72° | 3.74 |
| 5 | O1-C2-N3-C4 3°; C2-N3-C4-C5 104°; C6-C7-C8-O9 56°; C7-C8-O9-C10 85°; C8-O9-C10-C11 87° | 4.91 |